Calculated reaction enthalpies from bond strengths (gas phase, 298.15 K, bond dissociation enthalpies in kcal/mol, ±0.6 kcal/mol)

COCNC(=O)c1cccc(NC(C)=O)c1 + N -> COCN + CC(=O)Nc1cccc(C(N)=O)c1: ΔH 3.6 kcal/mol
  broken: C-N in COCNC(=O)c1cccc(NC(C)=O)c1 95.2, N-H in N 107.2
  formed: C-N in COCN 87.9, N-H in CC(=O)Nc1cccc(C(N)=O)c1 110.9